# Computed bond strengths (isolated molecules, 298.15 K, some bonds left out, ±0.4 kcal/mol)

## CN(C)CCBr

bond	radicals formed	bond dissociation enthalpy (kcal/mol)
C-H	CN(C)C[CH]Br + hydrogen atom ([H])	98.6
C-H	[CH2]N(C)CCBr + hydrogen atom ([H])	92.0
C-C	[CH2]N(C)C + [CH2]Br	80.9
C-N	methyl radical ([CH3]) + C[N]CCBr	77.6
C-N	C[N]C + [CH2]CBr	76.6
C-Br	[CH2]CN(C)C + bromine atom ([Br])	70.4

## CN(C)CCCF

bond	radicals formed	bond dissociation enthalpy (kcal/mol)
C-F	[CH2]CCN(C)C + fluorine atom ([F])	113.3
C-H	CN(C)C[CH]CF + hydrogen atom ([H])	100.1
C-H	CN(C)CC[CH]F + hydrogen atom ([H])	99.7
C-H	[CH2]N(C)CCCF + hydrogen atom ([H])	92.3
C-H	CN(C)[CH]CCF + hydrogen atom ([H])	92.2
C-C	[CH2]CN(C)C + [CH2]F	91.9
C-C	[CH2]N(C)C + [CH2]CF	82.2
C-N	C[N]C + [CH2]CCF	79.6
C-N	methyl radical ([CH3]) + C[N]CCCF	77.4

## CN(C)CCCN

bond	radicals formed	bond dissociation enthalpy (kcal/mol)
C-H	CN(C)C[CH]CN + hydrogen atom ([H])	100.0
N-H	CN(C)CCC[NH] + hydrogen atom ([H])	99.9
C-H	CN(C)CC[CH]N + hydrogen atom ([H])	93.0
C-H	[CH2]N(C)CCCN + hydrogen atom ([H])	92.9
C-H	CN(C)[CH]CCN + hydrogen atom ([H])	92.8
C-N	[CH2]CCN(C)C + amino radical ([NH2])	86.4
C-C	[CH2]CN(C)C + [CH2]N	82.7
C-C	[CH2]N(C)C + [CH2]CN	82.1
C-N	C[N]C + [CH2]CCN	80.2
C-N	methyl radical ([CH3]) + C[N]CCCN	78.4

## CN(C)CCCO

bond	radicals formed	bond dissociation enthalpy (kcal/mol)
O-H	CN(C)CCC[O] + hydrogen atom ([H])	107.5
C-H	CN(C)C[CH]CO + hydrogen atom ([H])	99.9
C-O	[CH2]CCN(C)C + hydroxyl radical ([OH])	97.4
C-H	[CH2]N(C)CCCO + hydrogen atom ([H])	94.0
C-H	CN(C)[CH]CCO + hydrogen atom ([H])	93.2
C-H	CN(C)CC[CH]O + hydrogen atom ([H])	93.1
C-C	[CH2]CN(C)C + [CH2]O	89.5
C-C	[CH2]N(C)C + [CH2]CO	84.5
C-N	C[N]C + [CH2]CCO	82.7
C-N	methyl radical ([CH3]) + C[N]CCCO	78.9

## CN(C)CCN(C)C

bond	radicals formed	bond dissociation enthalpy (kcal/mol)
C-H	[CH2]N(C)CCN(C)C + hydrogen atom ([H])	91.9
C-H	CN(C)[CH]CN(C)C + hydrogen atom ([H])	89.9
C-N	C[N]C + [CH2]CN(C)C	78.1
C-N	methyl radical ([CH3]) + C[N]CCN(C)C	77.7
C-C	[CH2]N(C)C + [CH2]N(C)C	71.8

## CN(C)CC[N+](=O)[O-]

bond	radicals formed	bond dissociation enthalpy (kcal/mol)
C-H	CN(C)C[CH][N+](=O)[O-] + hydrogen atom ([H])	99.1
C-H	[CH2]N(C)CC[N+](=O)[O-] + hydrogen atom ([H])	93.3
C-H	CN(C)[CH]C[N+](=O)[O-] + hydrogen atom ([H])	89.4
C-C	[CH2]N(C)C + [CH2][N+](=O)[O-]	82.3
C-N	C[N]C + [CH2]C[N+](=O)[O-]	80.5
C-N	methyl radical ([CH3]) + C[N]CC[N+](=O)[O-]	78.4
C-N	[CH2]CN(C)C + O=[N+][O-]	61.6

## COC(=O)CCC(=O)OO

bond	radicals formed	bond dissociation enthalpy (kcal/mol)
C-O	methoxy radical (C[O]) + O=[C]CCC(=O)OO	101.7
C-H	[CH2]OC(=O)CCC(=O)OO + hydrogen atom ([H])	99.8
O-H	COC(=O)CCC(=O)O[O] + hydrogen atom ([H])	96.5
C-H	COC(=O)[CH]CC(=O)OO + hydrogen atom ([H])	96.3
C-H	COC(=O)C[CH]C(=O)OO + hydrogen atom ([H])	95.5
C-C	CO[C]=O + [CH2]CC(=O)OO	94.8
C-O	methyl radical ([CH3]) + [O]C(=O)CCC(=O)OO	89.6
C-C	[CH2]C(=O)OC + [CH2]C(=O)OO	83.4
C-O	COC(=O)CC[C]=O + [O]O	83.1
O-O	COC(=O)CCC([O])=O + hydroxyl radical ([OH])	46.5

## COC(=O)CCCC(=O)O

bond	radicals formed	bond dissociation enthalpy (kcal/mol)
O-H	COC(=O)CCCC([O])=O + hydrogen atom ([H])	109.6
C-O	COC(=O)CCC[C]=O + hydroxyl radical ([OH])	109.0
C-H	COC(=O)C[CH]CC(=O)O + hydrogen atom ([H])	100.1
C-H	[CH2]OC(=O)CCCC(=O)O + hydrogen atom ([H])	100.0
C-O	methoxy radical (C[O]) + O=[C]CCCC(=O)O	100.0
C-C	CO[C]=O + [CH2]CCC(=O)O	94.1
C-H	COC(=O)[CH]CCC(=O)O + hydrogen atom ([H])	94.0
C-H	COC(=O)CC[CH]C(=O)O + hydrogen atom ([H])	93.9
C-C	[CH2]CCC(=O)OC + O=[C]O	93.6
C-O	methyl radical ([CH3]) + [O]C(=O)CCCC(=O)O	87.4
C-C	[CH2]CC(=O)OC + [CH2]C(=O)O	86.4
C-C	[CH2]C(=O)OC + [CH2]CC(=O)O	86.3